Bond strengths (computed, isolated molecules, 298.15 K, some bonds left out, ±0.5 kcal/mol)

**CC(C#N)CS(C)(=O)=O**

bond: radicals formed; bond dissociation enthalpy (kcal/mol)
- C-S: [CH2]C(C)C#N + C[S](=O)=O; 71.8
- C-S: CC(C#N)C[S](=O)=O + methyl radical, [CH3]; 73.3
- C-C: methyl radical, [CH3] + CS(=O)(=O)C[CH]C#N; 81.9
- C-C: C[CH]C#N + [CH2]S(C)(=O)=O; 82.8
- C-H: C[C](C#N)CS(C)(=O)=O + hydrogen atom, [H]; 88.4
- C-H: CC(C#N)[CH]S(C)(=O)=O + hydrogen atom, [H]; 102.0
- C-H: [CH2]C(C#N)CS(C)(=O)=O + hydrogen atom, [H]; 103.4
- C-H: [CH2]S(=O)(=O)CC(C)C#N + hydrogen atom, [H]; 104.7
- C-C: C[CH]CS(C)(=O)=O + [C]#N; 115.8

**CC(=O)C1CCC(C=O)C1=O**

- C-C: CC(=O)C1CC[CH]C1=O + formyl radical, [CH]=O; 73.4
- C-C: acetyl radical, C[C]=O + O=CC1CC[CH]C1=O; 74.7
- C-H: CC(=O)C1CC[C](C=O)C1=O + hydrogen atom, [H]; 85.5
- C-C: methyl radical, [CH3] + O=[C]C1CCC(C=O)C1=O; 86.9
- C-H: CC(=O)[C]1CCC(C=O)C1=O + hydrogen atom, [H]; 87.2
- C-H: CC(=O)C1CCC([C]=O)C1=O + hydrogen atom, [H]; 90.4
- C-H: [CH2]C(=O)C1CCC(C=O)C1=O + hydrogen atom, [H]; 96.4
- C-H: CC(=O)C1[CH]CC(C=O)C1=O + hydrogen atom, [H]; 99.8
- C-H: CC(=O)C1C[CH]C(C=O)C1=O + hydrogen atom, [H]; 100.2

**C#Cc1cccc(N)c1C(=NO)B(O)O**

- N-O: C#Cc1cccc(N)c1C(=[N])B(O)O + hydroxyl radical, [OH]; 60.8
- O-H: C#Cc1cccc(N)c1C(=N[O])B(O)O + hydrogen atom, [H]; 82.4
- N-H: C#Cc1cccc([NH])c1C(=NO)B(O)O + hydrogen atom, [H]; 94.5
- C-B: C#Cc1cccc(N)c1[C]=NO + O[B]O; 106.6
- C-N: C#Cc1ccc[c]c1C(=NO)B(O)O + amino radical, [NH2]; 107.3
- C-H: C#Cc1c[c]cc(N)c1C(=NO)B(O)O + hydrogen atom, [H]; 113.0
- C-H: C#Cc1cc[c]c(N)c1C(=NO)B(O)O + hydrogen atom, [H]; 113.3
- C-H: C#Cc1[c]ccc(N)c1C(=NO)B(O)O + hydrogen atom, [H]; 115.0
- O-H: C#Cc1cccc(N)c1C(=NO)B([O])O + hydrogen atom, [H]; 117.9
- C-H: [C]#Cc1cccc(N)c1C(=NO)B(O)O + hydrogen atom, [H]; 131.0
- C-C: [C]#C + Nc1ccc[c]c1C(=NO)B(O)O; 139.3
- B-O: C#Cc1cccc(N)c1C([B]O)=NO + hydroxyl radical, [OH]; 151.5

**O=C(NC1CCCSC1)c1ccc2nonc2c1**

- C-H: O=C(N[C]1CCCSC1)c1ccc2nonc2c1 + hydrogen atom, [H]; 93.7
- C-H: O=C(NC1CC[CH]SC1)c1ccc2nonc2c1 + hydrogen atom, [H]; 94.0
- C-H: O=C(NC1[CH]SCCC1)c1ccc2nonc2c1 + hydrogen atom, [H]; 95.0
- C-N: [NH]C(=O)c1ccc2nonc2c1 + [CH]1CCCSC1; 95.4
- C-H: O=C(NC1C[CH]CSC1)c1ccc2nonc2c1 + hydrogen atom, [H]; 96.9
- C-N: O=[C]c1ccc2nonc2c1 + [NH]C1CCCSC1; 98.1
- C-C: O=[C]NC1CCCSC1 + [c]1ccc2nonc2c1; 100.4
- N-H: O=C([N]C1CCCSC1)c1ccc2nonc2c1 + hydrogen atom, [H]; 106.2
- C-H: O=C(NC1CCCSC1)c1[c]cc2nonc2c1 + hydrogen atom, [H]; 110.8
- C-H: O=C(NC1CCCSC1)c1[c]c2nonc2cc1 + hydrogen atom, [H]; 112.4
- C-H: O=C(NC1CCCSC1)c1c[c]c2nonc2c1 + hydrogen atom, [H]; 113.9

**COc1ccc(C(F)(F)F)[nH]1**

- C-O: methyl radical, [CH3] + [O]c1ccc(C(F)(F)F)[nH]1; 49.4
- N-H: COC1=CC=C(C(F)(F)F)[N]1 + hydrogen atom, [H]; 82.4
- C-H: [CH2]Oc1ccc(C(F)(F)F)[nH]1 + hydrogen atom, [H]; 98.9
- C-O: methoxy radical, C[O] + FC(F)(F)c1cc[c][nH]1; 107.5
- C-C: COc1cc[c][nH]1 + F[C](F)F; 117.9
- C-F: COc1ccc([C](F)F)[nH]1 + fluorine atom, [F]; 118.5
- C-H: COc1[c]cc(C(F)(F)F)[nH]1 + hydrogen atom, [H]; 120.0
- C-H: COc1c[c]c(C(F)(F)F)[nH]1 + hydrogen atom, [H]; 120.1

**CS(=O)(=O)c1cocc1C(=O)O**

- C-S: methyl radical, [CH3] + O=C(O)c1cocc1[S](=O)=O; 75.0
- C-S: C[S](=O)=O + O=C(O)c1[c]coc1; 88.5
- C-H: [CH2]S(=O)(=O)c1cocc1C(=O)O + hydrogen atom, [H]; 104.4
- C-O: CS(=O)(=O)c1cocc1[C]=O + hydroxyl radical, [OH]; 109.9
- O-H: CS(=O)(=O)c1cocc1C([O])=O + hydrogen atom, [H]; 111.8
- C-C: CS(=O)(=O)c1[c]coc1 + O=[C]O; 113.9
- C-H: CS(=O)(=O)c1co[c]c1C(=O)O + hydrogen atom, [H]; 121.4
- C-H: CS(=O)(=O)c1[c]occ1C(=O)O + hydrogen atom, [H]; 122.8

**CC(=S)OCC1CC1**

- C-O: CC([O])=S + [CH2]C1CC1; 62.3
- C-C: methyl radical, [CH3] + S=[C]OCC1CC1; 89.9
- C-H: [CH2]C(=S)OCC1CC1 + hydrogen atom, [H]; 91.6
- C-O: C[C]=S + [O]CC1CC1; 95.3
- C-H: CC(=S)O[CH]C1CC1 + hydrogen atom, [H]; 96.0
- C-C: [CH2]OC(C)=S + [CH]1CC1; 98.9
- C-H: CC(=S)OC[C]1CC1 + hydrogen atom, [H]; 107.7
- C-H: CC(=S)OCC1[CH]C1 + hydrogen atom, [H]; 109.1

**O=CCOC(=O)NC[N+](=O)[O-]**

- C-N: [CH2]NC(=O)OCC=O + O=[N+][O-]; 56.0
- C-C: formyl radical, [CH]=O + [CH2]OC(=O)NC[N+](=O)[O-]; 81.4
- C-O: [CH2]C=O + [O]C(=O)NC[N+](=O)[O-]; 82.7
- C-H: O=[C]COC(=O)NC[N+](=O)[O-] + hydrogen atom, [H]; 89.8
- C-H: O=CCOC(=O)N[CH][N+](=O)[O-] + hydrogen atom, [H]; 90.0
- C-H: O=C[CH]OC(=O)NC[N+](=O)[O-] + hydrogen atom, [H]; 90.6
- C-N: [NH]C(=O)OCC=O + [CH2][N+](=O)[O-]; 97.6
- C-O: [O]CC=O + O=[C]NC[N+](=O)[O-]; 102.2
- C-N: O=[C]OCC=O + [NH]C[N+](=O)[O-]; 103.0
- N-H: O=CCOC(=O)[N]C[N+](=O)[O-] + hydrogen atom, [H]; 112.3